## Bond strengths of C=CC(CC(C)=O)OC=C[SiH3] (computed, isolated molecules, 298.15 K, from a machine-learned potential, ±2 kJ/mol)

{"bond": "C-H", "radicals_formed": "[CH]=CC(CC(C)=O)OC=C[SiH3] + [H]", "bond_dissociation_enthalpy_kj_per_mol": 469}
{"bond": "C-H", "radicals_formed": "C=[C]C(CC(C)=O)OC=C[SiH3] + [H]", "bond_dissociation_enthalpy_kj_per_mol": 459}
{"bond": "C-H", "radicals_formed": "C=CC(CC(C)=O)O[C]=C[SiH3] + [H]", "bond_dissociation_enthalpy_kj_per_mol": 450}
{"bond": "C-H", "radicals_formed": "C=CC(CC(C)=O)OC=[C][SiH3] + [H]", "bond_dissociation_enthalpy_kj_per_mol": 443}
{"bond": "C-Si", "radicals_formed": "[CH]=COC(C=C)CC(C)=O + [SiH3]", "bond_dissociation_enthalpy_kj_per_mol": 424}
{"bond": "C-O", "radicals_formed": "C=CC([O])CC(C)=O + [CH]=C[SiH3]", "bond_dissociation_enthalpy_kj_per_mol": 422}
{"bond": "C-C", "radicals_formed": "[CH]=C + CC(=O)C[CH]OC=C[SiH3]", "bond_dissociation_enthalpy_kj_per_mol": 411}
{"bond": "C-H", "radicals_formed": "[CH2]C(=O)CC(C=C)OC=C[SiH3] + [H]", "bond_dissociation_enthalpy_kj_per_mol": 404}
{"bond": "C-H", "radicals_formed": "C=CC([CH]C(C)=O)OC=C[SiH3] + [H]", "bond_dissociation_enthalpy_kj_per_mol": 392}
{"bond": "Si-H", "radicals_formed": "C=CC(CC(C)=O)OC=C[SiH2] + [H]", "bond_dissociation_enthalpy_kj_per_mol": 380}
{"bond": "C-C", "radicals_formed": "C=CC(C[C]=O)OC=C[SiH3] + [CH3]", "bond_dissociation_enthalpy_kj_per_mol": 357}
{"bond": "C-H", "radicals_formed": "C=C[C](CC(C)=O)OC=C[SiH3] + [H]", "bond_dissociation_enthalpy_kj_per_mol": 355}
{"bond": "C-C", "radicals_formed": "[CH2]C(C=C)OC=C[SiH3] + C[C]=O", "bond_dissociation_enthalpy_kj_per_mol": 355}
{"bond": "C-C", "radicals_formed": "C=C[CH]OC=C[SiH3] + [CH2]C(C)=O", "bond_dissociation_enthalpy_kj_per_mol": 287}
{"bond": "C-O", "radicals_formed": "C=C[CH]CC(C)=O + [O]C=C[SiH3]", "bond_dissociation_enthalpy_kj_per_mol": 223}